Vibrations, calculated (isolated molecules, harmonic)

CC[C@@H]1N[C@@H]1CCl, C5H10ClN

Harmonic vibrations (cm^-1): 59, 89, 171, 209, 256, 323, 359, 456, 515, 756, 765, 807, 828, 914, 936, 1007, 1037, 1046, 1076, 1137, 1169, 1188, 1238, 1262, 1286, 1298, 1304, 1354, 1418, 1425, 1480, 1487, 1508, 1509, 1522, 3037, 3042, 3073, 3096, 3117, 3129, 3137, 3150, 3166, 3472
Zero-point energy: 92.4 kcal/mol
Entropy at 298.15 K (vibrations below 60 cm^-1 counted as 60): 371.7 J/(mol K)
Rotational constants (GHz): 2.699, 1.590, 1.104

Oc1ncc(C(F)(F)OC(F)(F)F)nn1, C5H2F5N3O2

Harmonic vibrations (cm^-1): 23, 44, 58, 86, 141, 191, 202, 294, 335, 361, 392, 407, 437, 482, 532, 551, 561, 592, 613, 652, 656, 686, 714, 833, 843, 888, 909, 988, 1061, 1092, 1122, 1169, 1181, 1231, 1264, 1269, 1302, 1359, 1370, 1438, 1498, 1593, 1618, 3210, 3777
Zero-point energy: 57.2 kcal/mol
Entropy at 298.15 K (vibrations below 60 cm^-1 counted as 60): 464.2 J/(mol K)
Rotational constants (GHz): 1.537, 0.316, 0.298

C#Cc1cc(S(C)(=O)=O)ccn1, C8H7NO2S

Harmonic vibrations (cm^-1): 29, 99, 107, 140, 187, 217, 257, 298, 313, 334, 403, 444, 496, 509, 536, 547, 621, 657, 669, 712, 754, 779, 860, 872, 924, 975, 977, 997, 1002, 1115, 1120, 1186, 1245, 1255, 1307, 1353, 1387, 1402, 1458, 1462, 1492, 1600, 1622, 2174, 3060, 3166, 3177, 3186, 3216, 3218, 3461
Zero-point energy: 84.9 kcal/mol
Entropy at 298.15 K (vibrations below 60 cm^-1 counted as 60): 434.6 J/(mol K)
Rotational constants (GHz): 1.691, 0.529, 0.443